Computed weakest bonds (isolated molecules, 298.15 K, ±2 kJ/mol):

molecule: weakest bond, bond dissociation enthalpy (kJ/mol)
- CC(CS)OO: O-O, 187.2
- CC(=O)NN1CCN([N+](=O)[O-])CC1: N-N, 200.1
- CC(=O)OOC(=O)CC(N)=O: O-O, 158.3
- O=[N+]([O-])N1CCC(Cc2ccccc2)CC1: N-N, 197.5
- CC(=O)OOC(=O)CO: O-O, 153.5